## Geometry and vibrations, computed (isolated molecules, Å, at the energy minimum)

### C=CO[C@@H](/C=C\C(F)F)Oc1ccccc1, C12H12F2O2

28
C=CO[C@@H](/C=C\C(F)F)Oc1ccccc1 C12H12F2O2
H 1.01 -3.90 1.07
H -2.75 -1.77 -1.31
C -0.33 0.73 0.46
H -0.94 4.15 0.79
F 1.12 2.48 2.48
H 2.44 1.81 -2.81
C -0.79 -4.24 -0.04
H 1.76 3.03 0.68
C -0.99 2.08 0.43
C 0.11 -2.06 0.49
C 1.15 1.19 -1.30
C -1.84 -3.64 -0.72
H -0.72 -5.32 0.01
O 1.00 0.76 -0.01
H 0.89 -1.45 0.92
H -2.01 2.10 0.07
H 3.23 1.42 -1.17
C 2.35 1.50 -1.78
H -0.24 0.35 1.48
H -2.60 -4.25 -1.19
C 0.98 3.30 1.39
H 0.24 1.24 -1.89
C -0.41 3.21 0.84
C -1.93 -2.26 -0.79
C -0.96 -1.47 -0.18
C 0.18 -3.45 0.55
O -1.15 -0.11 -0.30
F 1.21 4.56 1.82

Harmonic vibrations (cm^-1): 26, 42, 52, 60, 74, 93, 140, 156, 191, 249, 259, 293, 318, 354, 418, 454, 470, 514, 536, 574, 613, 624, 695, 703, 713, 722, 766, 799, 837, 848, 866, 888, 910, 974, 979, 981, 999, 1007, 1018, 1044, 1047, 1078, 1098, 1110, 1136, 1149, 1171, 1181, 1198, 1233, 1266, 1324, 1339, 1350, 1361, 1381, 1393, 1410, 1438, 1446, 1493, 1533, 1640, 1652, 1696, 1714, 3078, 3124, 3170, 3186, 3191, 3194, 3196, 3205, 3208, 3213, 3226, 3274
Zero-point energy: 136.3 kcal/mol
Entropy at 298.15 K (vibrations below 60 cm^-1 counted as 60): 519.7 J/(mol K)
Rotational constants (GHz): 1.145, 0.252, 0.245

### C=CO[C@@H](/C=C/C(F)F)[S@@](C)=O, C7H10F2O2S

22
C=CO[C@@H](/C=C/C(F)F)[S@@](C)=O C7H10F2O2S
F 0.71 2.43 -3.43
H -1.14 -1.90 0.43
C 2.38 -2.19 1.07
O -0.99 -0.66 2.94
O 0.90 -0.50 0.42
F -1.20 1.38 -3.52
H -2.84 -1.62 0.94
H -0.79 2.34 -0.07
C -0.36 2.06 -2.69
H -0.87 2.96 -2.35
H 0.65 1.16 1.62
H 2.47 -2.54 0.05
H 1.47 -0.80 2.40
H 0.63 0.29 -1.85
C 0.07 1.17 -1.58
H -2.16 -0.68 -0.42
H 2.93 -2.70 1.85
S -1.43 0.07 1.72
C 0.13 0.58 0.84
C 1.61 -1.16 1.39
C -1.94 -1.16 0.53
C -0.23 1.45 -0.31

Harmonic vibrations (cm^-1): 33, 37, 58, 76, 88, 110, 139, 190, 222, 245, 255, 261, 313, 339, 427, 443, 478, 541, 616, 670, 672, 697, 724, 860, 863, 918, 954, 957, 972, 997, 1033, 1089, 1100, 1107, 1166, 1181, 1194, 1238, 1276, 1324, 1333, 1346, 1375, 1381, 1428, 1437, 1455, 1465, 1698, 1731, 3021, 3052, 3099, 3160, 3163, 3168, 3174, 3205, 3208, 3278
Zero-point energy: 103.0 kcal/mol
Entropy at 298.15 K (vibrations below 60 cm^-1 counted as 60): 497.2 J/(mol K)
Rotational constants (GHz): 1.191, 0.414, 0.348

### C=CO[C@@H](/C=C/C(F)F)[S@](C)=O, C7H10F2O2S

22
C=CO[C@@H](/C=C/C(F)F)[S@](C)=O C7H10F2O2S
H -1.35 0.78 -1.34
O -1.29 2.88 0.65
H 2.06 1.87 0.05
H -1.57 0.32 1.13
C -0.59 -1.40 -2.54
C 0.49 -0.64 -2.36
H -1.48 -1.33 -1.94
C 0.01 -1.07 0.94
F -0.52 -3.10 1.97
F 0.78 -1.71 3.05
C -0.30 -1.78 2.21
O 0.67 0.34 -1.43
H -0.56 -2.13 -3.33
C 1.29 2.31 0.68
H 0.85 -1.43 0.37
C -0.73 -0.04 0.54
H -1.16 -1.37 2.74
S -0.19 2.53 -0.29
H 1.08 1.68 1.54
H 1.59 3.30 1.01
H 1.39 -0.75 -2.95
C -0.47 0.74 -0.70

Harmonic vibrations (cm^-1): 33, 60, 64, 80, 110, 123, 141, 191, 208, 240, 257, 297, 325, 339, 408, 438, 512, 568, 611, 664, 692, 708, 793, 854, 872, 907, 954, 980, 982, 996, 1001, 1087, 1091, 1114, 1128, 1175, 1227, 1247, 1272, 1317, 1331, 1358, 1366, 1375, 1426, 1442, 1456, 1466, 1683, 1731, 3038, 3052, 3105, 3163, 3164, 3173, 3180, 3193, 3220, 3275
Zero-point energy: 103.3 kcal/mol
Entropy at 298.15 K (vibrations below 60 cm^-1 counted as 60): 491.8 J/(mol K)
Rotational constants (GHz): 0.948, 0.517, 0.390